## Deprotonation enthalpies of CC#CC#CCCC#N (calculated, isolated molecules, 298.15 K, from a machine-learned potential, ±2 kJ/mol)

| ion formed | atom | deprotonation enthalpy (kJ/mol) |
| --- | --- | --- |
| CC#CC#CC[CH-]C#N | C | 1542 |